# Bonds broken and formed, computed (isolated molecules, 298.15 K, bond dissociation enthalpies in kJ/mol, machine-learned potential, ±3 kJ/mol)

C=CC(OC(=O)CCc1ccccc1)C(C)(C)C + chlorine (ClCl) → C=CC(Cl)(OC(=O)CCc1ccccc1)C(C)(C)C + hydrogen chloride (Cl): ΔH -105.7 kJ/mol
  broken: C-H in C=CC(OC(=O)CCc1ccccc1)C(C)(C)C 359.9, Cl-Cl in chlorine (ClCl) 242.0
  formed: C-Cl in C=CC(Cl)(OC(=O)CCc1ccccc1)C(C)(C)C 276.5, H-Cl in hydrogen chloride (Cl) 431.1